Conformers, computed (isolated molecules, atoms numbered as in the SMILES, hydrogens last, ±0.004 eV)

CCO[C@@H]1C[C@@]2(/C=N/O)CCN(CC)C[C@@H]2[C@H](S(C)(=O)=O)CCN1

{"conformer": "1", "shape": "C1-C2-O3-C4 171°; C2-O3-C4-C5 -171°; C5-C6-C7-N8 -13°; C7-N8-O9-H34 -176°; C11-N12-C13-C14 69°; C5 on C6 equatorial; C7 on C6 axial; C13 on N12 equatorial; C17 on C16 equatorial", "delta_e_ev": 0.000}
{"conformer": "2", "shape": "C1-C2-O3-C4 -84°; C2-O3-C4-C5 -88°; C5-C6-C7-N8 100°; C7-N8-O9-H34 -178°; C11-N12-C13-C14 67°; C5 on C6 equatorial; C7 on C6 axial; C13 on N12 equatorial; C17 on C16 equatorial", "delta_e_ev": 0.068}
{"conformer": "3", "shape": "C1-C2-O3-C4 -179°; C2-O3-C4-C5 -167°; C5-C6-C7-N8 30°; C7-N8-O9-H34 176°; C11-N12-C13-C14 170°; C5 on C6 equatorial; C7 on C6 axial; C13 on N12 equatorial; C17 on C16 equatorial", "delta_e_ev": 0.072}
{"conformer": "4", "shape": "C1-C2-O3-C4 80°; C2-O3-C4-C5 -167°; C5-C6-C7-N8 179°; C7-N8-O9-H34 -175°; C11-N12-C13-C14 69°; C5 on C6 equatorial; C7 on C6 axial; C13 on N12 equatorial; C17 on C16 equatorial", "delta_e_ev": 0.223}
{"conformer": "5", "shape": "C1-C2-O3-C4 83°; C2-O3-C4-C5 -162°; C5-C6-C7-N8 60°; C7-N8-O9-H34 178°; C11-N12-C13-C14 -64°; C5 on C6 equatorial; C7 on C6 axial; C13 on N12 equatorial; C17 on C16 equatorial", "delta_e_ev": 0.276}

CCO[C@@H]1C[C@@]2(/C=N/O)CCN(CC)C[C@H]2[C@@H](S(C)(=O)=O)CCN1

{"conformer": "1", "shape": "C1-C2-O3-C4 85°; C2-O3-C4-C5 -160°; C5-C6-C7-N8 -25°; C7-N8-O9-H34 -175°; C11-N12-C13-C14 164°", "delta_e_ev": 0.000}
{"conformer": "2", "shape": "C1-C2-O3-C4 173°; C2-O3-C4-C5 -170°; C5-C6-C7-N8 -2°; C7-N8-O9-H34 179°; C11-N12-C13-C14 -164°", "delta_e_ev": 0.092}
{"conformer": "3", "shape": "C1-C2-O3-C4 -68°; C2-O3-C4-C5 -135°; C5-C6-C7-N8 103°; C7-N8-O9-H34 -179°; C11-N12-C13-C14 63°", "delta_e_ev": 0.097}
{"conformer": "4", "shape": "C1-C2-O3-C4 -69°; C2-O3-C4-C5 -138°; C5-C6-C7-N8 102°; C7-N8-O9-H34 -178°; C11-N12-C13-C14 164°", "delta_e_ev": 0.108}
{"conformer": "5", "shape": "C1-C2-O3-C4 115°; C2-O3-C4-C5 -73°; C5-C6-C7-N8 99°; C7-N8-O9-H34 -177°; C11-N12-C13-C14 64°", "delta_e_ev": 0.123}

CCO[C@@H]1C[C@@]2(/C=N/O)CCN(CC)C[C@H]2[C@H](S(C)(=O)=O)CCN1

{"conformer": "1", "shape": "C1-C2-O3-C4 74°; C2-O3-C4-C5 179°; C5-C6-C7-N8 97°; C7-N8-O9-H34 -180°; C11-N12-C13-C14 67°; C5 on C6 equatorial; C7 on C6 axial; C13 on N12 equatorial; C17 on C16 axial; hydrogen bond N24-H···O20 2.27 Å", "delta_e_ev": 0.000}
{"conformer": "2", "shape": "C1-C2-O3-C4 -176°; C2-O3-C4-C5 -80°; C5-C6-C7-N8 74°; C7-N8-O9-H34 -177°; C11-N12-C13-C14 -164°", "delta_e_ev": 0.086}
{"conformer": "3", "shape": "C1-C2-O3-C4 69°; C2-O3-C4-C5 -175°; C5-C6-C7-N8 -19°; C7-N8-O9-H34 -176°; C11-N12-C13-C14 -65°", "delta_e_ev": 0.095}
{"conformer": "4", "shape": "C1-C2-O3-C4 180°; C2-O3-C4-C5 -85°; C5-C6-C7-N8 95°; C7-N8-O9-H34 -178°; C11-N12-C13-C14 161°", "delta_e_ev": 0.120}
{"conformer": "5", "shape": "C1-C2-O3-C4 -179°; C2-O3-C4-C5 -83°; C5-C6-C7-N8 -85°; C7-N8-O9-H34 179°; C11-N12-C13-C14 166°; C5 on C6 equatorial; C7 on C6 axial; C13 on N12 equatorial; C17 on C16 axial", "delta_e_ev": 0.122}

CCO[C@@H]1C[C@@]2(/C=N\O)CCN(CC)C[C@H]2[C@H](S(C)(=O)=O)CCN1

{"conformer": "1", "shape": "C1-C2-O3-C4 178°; C2-O3-C4-C5 -79°; C5-C6-C7-N8 69°; C7-N8-O9-H34 179°; C11-N12-C13-C14 68°; C5 on C6 equatorial; C7 on C6 axial; C13 on N12 equatorial; C17 on C16 axial", "delta_e_ev": 0.000}
{"conformer": "2", "shape": "C1-C2-O3-C4 -55°; C2-O3-C4-C5 -61°; C5-C6-C7-N8 69°; C7-N8-O9-H34 180°; C11-N12-C13-C14 -65°; C5 on C6 equatorial; C7 on C6 axial; C13 on N12 equatorial; C17 on C16 axial", "delta_e_ev": 0.128}

CCO[C@@H]1C[C@@]2(CN)CC[C@@H](C)[C@@H](Cc3cn[nH]n3)[C@@H]2CS1

{"conformer": "1", "shape": "C1-C2-O3-C4 179°; C2-O3-C4-C5 -166°; C5-C6-C7-N8 51°; C6-C7-N8-H33 -67°; C11-C13-C14-C15 71°; O3 on C4 axial; C7 on C6 axial; C9 on C6 equatorial; C13 on C20 equatorial; C5 on C6 equatorial; C7 on C6 axial; C12 on C11 axial; C14 on C13 equatorial; C21 on C20 equatorial", "delta_e_ev": 0.000}
{"conformer": "2", "shape": "C1-C2-O3-C4 -179°; C2-O3-C4-C5 -165°; C5-C6-C7-N8 -82°; C6-C7-N8-H33 71°; C11-C13-C14-C15 -52°; O3 on C4 axial; C7 on C6 axial; C9 on C6 equatorial; C13 on C20 equatorial; C5 on C6 equatorial; C7 on C6 axial; C12 on C11 axial; C14 on C13 equatorial; C21 on C20 equatorial; hydrogen bond N8-H···O3 2.02 Å", "delta_e_ev": 0.010}
{"conformer": "3", "shape": "C1-C2-O3-C4 -177°; C2-O3-C4-C5 -164°; C5-C6-C7-N8 -82°; C6-C7-N8-H33 72°; C11-C13-C14-C15 -52°; O3 on C4 axial; C7 on C6 axial; C9 on C6 equatorial; C13 on C20 equatorial; C5 on C6 equatorial; C7 on C6 axial; C12 on C11 axial; C14 on C13 equatorial; C21 on C20 equatorial; hydrogen bond N8-H···O3 2.02 Å", "delta_e_ev": 0.032}
{"conformer": "4", "shape": "C1-C2-O3-C4 75°; C2-O3-C4-C5 -169°; C5-C6-C7-N8 -86°; C6-C7-N8-H33 69°; C11-C13-C14-C15 -152°; O3 on C4 axial; C7 on C6 axial; C9 on C6 equatorial; C13 on C20 equatorial; C5 on C6 equatorial; C7 on C6 axial; C12 on C11 axial; C14 on C13 equatorial; C21 on C20 equatorial; hydrogen bond N8-H···O3 2.03 Å", "delta_e_ev": 0.083}
{"conformer": "5", "shape": "C1-C2-O3-C4 177°; C2-O3-C4-C5 -166°; C5-C6-C7-N8 51°; C6-C7-N8-H33 -85°; C11-C13-C14-C15 -83°", "delta_e_ev": 0.151}

CCO[C@@H]1C[C@@]2(CN)CC[C@H](C)[C@H](Cc3cn[nH]n3)[C@@H]2CS1

{"conformer": "1", "shape": "C1-C2-O3-C4 -179°; C2-O3-C4-C5 -166°; C5-C6-C7-N8 44°; C6-C7-N8-H33 -84°; C11-C13-C14-C15 176°; O3 on C4 axial; C7 on C6 axial; C9 on C6 equatorial; C13 on C20 equatorial; C5 on C6 equatorial; C7 on C6 axial; C12 on C11 equatorial; C14 on C13 axial; C21 on C20 equatorial; hydrogen bond N8-H···O3 2.25 Å", "delta_e_ev": 0.000}
{"conformer": "2", "shape": "C1-C2-O3-C4 177°; C2-O3-C4-C5 -167°; C5-C6-C7-N8 44°; C6-C7-N8-H33 54°; C11-C13-C14-C15 178°; O3 on C4 axial; C7 on C6 axial; C9 on C6 equatorial; C13 on C20 equatorial; C5 on C6 equatorial; C7 on C6 axial; C12 on C11 equatorial; C14 on C13 axial; C21 on C20 equatorial; hydrogen bond N8-H···O3 2.27 Å", "delta_e_ev": 0.032}
{"conformer": "3", "shape": "C1-C2-O3-C4 76°; C2-O3-C4-C5 -168°; C5-C6-C7-N8 -84°; C6-C7-N8-H33 -178°; C11-C13-C14-C15 158°; O3 on C4 axial; C7 on C6 axial; C9 on C6 equatorial; C13 on C20 equatorial; C5 on C6 equatorial; C7 on C6 axial; C12 on C11 equatorial; C14 on C13 axial; C21 on C20 equatorial; hydrogen bond N8-H···O3 2.00 Å", "delta_e_ev": 0.142}
{"conformer": "4", "shape": "C1-C2-O3-C4 -179°; C2-O3-C4-C5 -77°; C5-C6-C7-N8 55°; C6-C7-N8-H33 -160°; C11-C13-C14-C15 -70°; O3 on C4 axial; C7 on C6 axial; C9 on C6 equatorial; C13 on C20 equatorial; C5 on C6 equatorial; C7 on C6 axial; C12 on C11 equatorial; C14 on C13 axial; C21 on C20 equatorial", "delta_e_ev": 0.339}
{"conformer": "5", "shape": "C1-C2-O3-C4 -178°; C2-O3-C4-C5 -164°; C5-C6-C7-N8 -73°; C6-C7-N8-H33 47°; C11-C13-C14-C15 98°", "delta_e_ev": 0.342}